Conformers of O=C(Nc1ccccc1OC(F)(F)F)n1cncn1, calculated (isolated molecules, atoms numbered as in the SMILES, hydrogens last, machine-learned potential, ±0.4 kJ/mol)

{"conformer": "1", "shape": "O1-C2-N3-C4 -1°; C2-N3-C4-C5 7°; C8-C9-O10-C11 -80°; C9-O10-C11-F12 -177°; O1-C2-N15-C16 0°", "energy_above_the_lowest_kj_per_mol": 0.00}
{"conformer": "2", "shape": "O1-C2-N3-C4 0°; C2-N3-C4-C5 0°; C8-C9-O10-C11 -2°; C9-O10-C11-F12 -179°; O1-C2-N15-C16 -1°", "energy_above_the_lowest_kj_per_mol": 2.82}
{"conformer": "3", "shape": "O1-C2-N3-C4 -1°; C2-N3-C4-C5 -124°; C8-C9-O10-C11 44°; C9-O10-C11-F12 163°; O1-C2-N15-C16 -2°", "energy_above_the_lowest_kj_per_mol": 16.34}